## Deprotonation enthalpies (computed, gas phase, 298.15 K, from a machine-learned potential, ±0.6 kcal/mol)

### C#CC1OCC(C(O)CC)(S(C)(=O)=O)CCN1C(=O)c1nncs1

ion formed,atom,deprotonation enthalpy (kcal/mol)
C#CC1OCC(C(O)CC)(S([CH2-])(=O)=O)CCN1C(=O)c1nncs1,C,349.5
C#CC1OCC(C([O-])CC)(S(C)(=O)=O)CCN1C(=O)c1nncs1,O,351.1
[C-]#CC1OCC(C(O)CC)(S(C)(=O)=O)CCN1C(=O)c1nncs1,C,355.3

### CC(=O)C=CC=N[SiH3]

ion formed,atom,deprotonation enthalpy (kcal/mol)
[CH2-]C(=O)C=CC=N[SiH3],C,352.0